## Calculated enthalpies of homolysis (isolated molecules, 298.15 K, from a machine-learned potential, ±0.6 kcal/mol)

### CS(=O)(=O)C1CC(=O)N(F)C1

bond,radicals formed,enthalpy of homolysis (kcal/mol)
C-S,C[S](=O)=O + O=C1C[CH]CN1F,68.8
F-N,CS(=O)(=O)C1C[N]C(=O)C1 + [F],69.0
C-S,[CH3] + O=C1CC([S](=O)=O)CN1F,72.7
C-H,CS(=O)(=O)C1[CH]C(=O)N(F)C1 + [H],94.2
C-H,CS(=O)(=O)C1[CH]N(F)C(=O)C1 + [H],94.4
C-H,CS(=O)(=O)[C]1CC(=O)N(F)C1 + [H],99.0
C-H,[CH2]S(=O)(=O)C1CC(=O)N(F)C1 + [H],104.7

### NCN(Cn1nnc2c(C=O)cccc21)C1CCC(C(=O)O)C1

bond,radicals formed,enthalpy of homolysis (kcal/mol)
C-N,[CH2]N + O=Cc1cccc2c1nnn2C[N]C1CCC(C(=O)O)C1,76.3
C-N,NC[N]C1CCC(C(=O)O)C1 + [CH2]n1nnc2c(C=O)cccc21,76.5
C-N,NC[N]Cn1nnc2c(C=O)cccc21 + O=C(O)C1C[CH]CC1,81.9
C-N,[NH2] + [CH2]N(Cn1nnc2c(C=O)cccc21)C1CCC(C(=O)O)C1,82.4
C-H,NCN(Cn1nnc2c(C=O)cccc21)C1CC[C](C(=O)O)C1 + [H],89.0
C-C,NCN(Cn1nnc2c(C=O)cccc21)C1C[CH]CC1 + O=[C]O,89.5
C-H,NCN(Cn1nnc2c(C=O)cccc21)[C]1CCC(C(=O)O)C1 + [H],89.8
C-N,[CH2]N(CN)C1CCC(C(=O)O)C1 + O=Cc1cccc2c1N=N[N]2,89.9
C-H,N[CH]N(Cn1nnc2c(C=O)cccc21)C1CCC(C(=O)O)C1 + [H],90.6
C-H,NCN(Cn1nnc2c([C]=O)cccc21)C1CCC(C(=O)O)C1 + [H],92.6
C-H,NCN([CH]n1nnc2c(C=O)cccc21)C1CCC(C(=O)O)C1 + [H],93.3
C-H,NCN(Cn1nnc2c(C=O)cccc21)C1[CH]CC(C(=O)O)C1 + [H],96.7
C-H,NCN(Cn1nnc2c(C=O)cccc21)C1[CH]C(C(=O)O)CC1 + [H],97.4
C-H,NCN(Cn1nnc2c(C=O)cccc21)C1C[CH]C(C(=O)O)C1 + [H],97.4
N-H,[NH]CN(Cn1nnc2c(C=O)cccc21)C1CCC(C(=O)O)C1 + [H],99.9
C-C,NCN(Cn1nnc2[c]cccc21)C1CCC(C(=O)O)C1 + [CH]=O,100.1
C-O,NCN(Cn1nnc2c(C=O)cccc21)C1CCC([C]=O)C1 + [OH],109.3
O-H,NCN(Cn1nnc2c(C=O)cccc21)C1CCC(C([O])=O)C1 + [H],109.3
C-H,NCN(Cn1nnc2c(C=O)c[c]cc21)C1CCC(C(=O)O)C1 + [H],113.0
C-H,NCN(Cn1nnc2c(C=O)cc[c]c21)C1CCC(C(=O)O)C1 + [H],114.6
C-H,NCN(Cn1nnc2c(C=O)[c]ccc21)C1CCC(C(=O)O)C1 + [H],115.1